# Calculated electron affinities of radicals (isolated molecules, 298.15 K, ±0.03 eV)

| radical | anion | electron affinity (eV) |
| --- | --- | --- |
| N#C[CH]NC(=O)c1cccc(C#N)c1 | N#C[CH-]NC(=O)c1cccc(C#N)c1 | 2.084 |
| N#CC[N]C(=O)c1cccc(C#N)c1 | N#CC[N-]C(=O)c1cccc(C#N)c1 | 4.025 |
| [O]P(=O)(O)OC1CCCC(C(F)(F)F)C1 | O=P([O-])(O)OC1CCCC(C(F)(F)F)C1 | 4.607 |